**Reaction thermochemistry (calculated, gas phase, 298.15 K, ±3 kJ/mol)**

reaction: type; reaction enthalpy (kJ/mol); ΔG (kJ/mol)
C=CCSC=CC(C)C + methane (C) → C=CCSC=C + isobutane (CC(C)C): exchange of groups with methane; 21.0; 14.3
C=CCSC=CC(C)C + hydrogen ([H][H]) → CCCSC=CC(C)C: hydrogenation of the C=C bond; -124.6; -88.9
C=CCSC=CC(C)C + bromine (BrBr) → CC(C)C=CSCC(Br)CBr: addition of bromine to the C=C bond; -120.6; -70.3
C=CCSC=CC(C)C + chlorine (ClCl) → C=CC(Cl)SC=CC(C)C + hydrogen chloride (Cl): chlorination of a saturated carbon; -113.9; -111.6